Conformers, computed (gas phase, atoms numbered as in the SMILES, hydrogens last, ±0.004 eV)

**C[Si](C)(C)[C@@H]1C[C@@H](SCBr)[C@@](Cl)(C(=O)Oc2cnc[nH]2)O1**

conformer	shape	energy above the lowest (eV)
1	C1-Si2-C5-C6 60°; C6-C7-S8-C9 -137°; C7-S8-C9-Br10 66°; C7-C11-C13-O14 130°; C11-C13-O15-C16 177°; hydrogen bond N20-H···O14 2.07 Å	0.000
2	C1-Si2-C5-C6 -61°; C6-C7-S8-C9 -145°; C7-S8-C9-Br10 67°; C7-C11-C13-O14 -45°; C11-C13-O15-C16 180°; hydrogen bond N20-H···O14 2.10 Å	0.003
3	C1-Si2-C5-C6 57°; C6-C7-S8-C9 -146°; C7-S8-C9-Br10 67°; C7-C11-C13-O14 -44°; C11-C13-O15-C16 179°	0.034
4	C1-Si2-C5-C6 179°; C6-C7-S8-C9 -163°; C7-S8-C9-Br10 54°; C7-C11-C13-O14 127°; C11-C13-O15-C16 176°	0.058
5	C1-Si2-C5-C6 178°; C6-C7-S8-C9 53°; C7-S8-C9-Br10 -88°; C7-C11-C13-O14 -71°; C11-C13-O15-C16 -174°; hydrogen bond N20-H···O14 2.07 Å	0.084

**C[Si](C)(C)[C@@H]1C[C@@H](SCBr)[C@](Cl)(C(=O)Oc2cnc[nH]2)O1**

conformer	shape	energy above the lowest (eV)
1	C1-Si2-C5-C6 -68°; C6-C7-S8-C9 -131°; C7-S8-C9-Br10 66°; C7-C11-C13-O14 4°; C11-C13-O15-C16 179°	0.000
2	C1-Si2-C5-C6 52°; C6-C7-S8-C9 -110°; C7-S8-C9-Br10 65°; C7-C11-C13-O14 132°; C11-C13-O15-C16 -179°; hydrogen bond N20-H···O14 2.08 Å	0.033
3	C1-Si2-C5-C6 52°; C6-C7-S8-C9 -168°; C7-S8-C9-Br10 -87°; C7-C11-C13-O14 -28°; C11-C13-O15-C16 -178°; hydrogen bond N20-H···O14 2.08 Å	0.036
4	C1-Si2-C5-C6 51°; C6-C7-S8-C9 -75°; C7-S8-C9-Br10 -64°; C7-C11-C13-O14 -13°; C11-C13-O15-C16 176°	0.108
5	C1-Si2-C5-C6 174°; C6-C7-S8-C9 -156°; C7-S8-C9-Br10 66°; C7-C11-C13-O14 25°; C11-C13-O15-C16 179°; hydrogen bond N20-H···O14 2.08 Å	0.112